Reaction thermochemistry (computed, isolated molecules, 298.15 K, ±0.04 eV)

{"reaction": "CCC#CCc1ccccc1 + O[N+](=O)[O-] = CCC#CCc1ccccc1[N+](=O)[O-] + O", "type": "nitration of the aromatic ring with nitric acid", "heat_of_reaction_ev": -1.257, "gibbs_energy_of_reaction_ev": -1.169}
{"reaction": "O=C(O)C1CCCC(c2ccccc2)O1 + ClCl = O=C(O)C1CCCC(Cl)(c2ccccc2)O1 + Cl", "type": "chlorination of a saturated carbon", "heat_of_reaction_ev": -1.441, "gibbs_energy_of_reaction_ev": -1.398}
{"reaction": "c1ccc2c3c(ccc2c1)C(CCCc1ccncn1)CCCC3 + ClCl = Clc1cc(CCCC2CCCCc3c2ccc2ccccc32)ncn1 + Cl", "type": "chlorination of the aromatic ring", "heat_of_reaction_ev": -1.412, "gibbs_energy_of_reaction_ev": -1.352}
{"reaction": "CC(=O)Nc1cscc1C(C)=O + ClCl = CC(=O)Nc1c(C(C)=O)csc1Cl + Cl", "type": "chlorination of the aromatic ring", "heat_of_reaction_ev": -0.838, "gibbs_energy_of_reaction_ev": -0.823}